Computed enthalpies of isomers (gas phase, 298.15 K)

C7H12O4S (±0.2 kcal/mol):

isomer: relative enthalpy (kcal/mol)
CC[C@H]1COC(=O)[C@@H]1S(C)(=O)=O: 0.0
CC[C@H]1COC(=O)[C@H]1S(C)(=O)=O: 1.6

C11H12N2O (±0.2 kcal/mol):

C=C(/C=C/C(N)=O)c1ccc(N)cc1: 0.0
C=C(/C=C\C(N)=O)c1ccc(N)cc1: 3.7

C6H12N2O2 (±0.5 kcal/mol):

NC(=O)CCCCC(N)=O: 0.0
CCC(=O)N(C)CC(N)=O: 11.9
N[C@H]1CNC[C@H](C(=O)O)C1: 20.8
C[C@]1(C(N)=O)CCNCO1: 23.8
CC(=O)CCN(C=O)CN: 29.1
C=C(C)NC(=O)NCCO: 30.3
CN(C)C/C(O)=C/C(N)=O: 30.6
CC(=O)OC/N=C/CCN: 39.4
CCNC(=O)[C@H](N)[C@H]1CO1: 49.3
CC(=O)ON1CCNCC1: 66.0
CN(C)[C@H]1CC(=O)N(O)C1: 69.6
CC(C)C/C=N/C[N+](=O)[O-]: 104.1

C12H9F3O (±0.3 kcal/mol):

CC#C[C@H]1O[C@H]1c1ccc(C(F)(F)F)cc1: 0.0
CC#C[C@H]1O[C@@H]1c1ccc(C(F)(F)F)cc1: 0.2

C11H20OS2 (±0.2 kcal/mol):

C1CC[C@H](SC[C@@H]2CCCSC2)OC1: 0.0
C1CC[C@H](SC[C@H]2CCCSC2)OC1: 3.8

C7H6F3NO2 (±0.2 kcal/mol):

CC#CCC(=O)O/N=C/C(F)(F)F: 0.0
CC#CCC(=O)O/N=C\C(F)(F)F: 1.5